Computed bond lengths and angles (gas phase, atoms numbered as in the SMILES, hydrogens last)

C#C[C@@H]1C(=O)OC[C@@H]1CN

bond: length (Å)
C1#C2: 1.204
C2-C3: 1.453
C3-C4: 1.533
C4=O5: 1.192
C4-O6: 1.351
O6-C7: 1.441
C7-C8: 1.524
C8-C9: 1.523
C9-N10: 1.461
C8-C3: 1.534

angle: value (degrees)
C1-C2-C3: 179.9
C2-C3-C4: 113.4
C2-C3-C8: 117.3
C4-C3-C8: 102.4
C3-C4-O5: 128.2
C3-C4-O6: 108.5
O5-C4-O6: 123.3
C4-O6-C7: 110.6
O6-C7-C8: 105.5
C7-C8-C9: 111.3
C7-C8-C3: 100.2
C9-C8-C3: 113.0
C8-C9-N10: 109.4

C#C[C@@H]1C(=O)OC[C@H]1CN

bond: length (Å)
C1#C2: 1.204
C2-C3: 1.452
C3-C4: 1.527
C4=O5: 1.191
C4-O6: 1.357
O6-C7: 1.436
C7-C8: 1.524
C8-C9: 1.521
C9-N10: 1.462
C8-C3: 1.528

angle: value (degrees)
C1-C2-C3: 177.8
C2-C3-C4: 114.1
C2-C3-C8: 115.1
C4-C3-C8: 102.7
C3-C4-O5: 128.7
C3-C4-O6: 108.6
O5-C4-O6: 122.7
C4-O6-C7: 110.5
O6-C7-C8: 105.8
C7-C8-C9: 115.0
C7-C8-C3: 100.7
C9-C8-C3: 114.2
C8-C9-N10: 111.5

CC(C)NC(=O)NCCO

bond: length (Å)
C1-C2: 1.522
C2-C3: 1.518
C2-N4: 1.459
N4-C5: 1.368
C5=O6: 1.227
C5-N7: 1.366
N7-C8: 1.455
C8-C9: 1.523
C9-O10: 1.407

angle: value (degrees)
C1-C2-C3: 111.9
C1-C2-N4: 111.8
C3-C2-N4: 108.6
C2-N4-C5: 119.8
N4-C5-O6: 122.4
N4-C5-N7: 114.9
O6-C5-N7: 122.7
C5-N7-C8: 121.7
N7-C8-C9: 115.5
C8-C9-O10: 113.5

Clc1cnc(Cc2ccccc2)cn1

bond: length (Å)
Cl1-C2: 1.726
C2:C3: 1.394
C3:N4: 1.328
N4:C5: 1.338
C5-C6: 1.503
C6-C7: 1.511
C7:C8: 1.392
C8:C9: 1.392
C9:C10: 1.389
C10:C11: 1.392
C11:C12: 1.389
C5:C13: 1.393
C13:N14: 1.335
N14:C2: 1.317
C12:C7: 1.395

angle: value (degrees)
Cl1-C2-C3: 119.2
Cl1-C2-N14: 117.9
C3-C2-N14: 122.9
C2-C3-N4: 121.0
C3-N4-C5: 117.2
N4-C5-C6: 117.8
N4-C5-C13: 120.6
C6-C5-C13: 121.6
C5-C6-C7: 110.9
C6-C7-C8: 120.8
C6-C7-C12: 120.2
C8-C7-C12: 119.0
C7-C8-C9: 120.6
C8-C9-C10: 120.0

C=C=CCC(C)C

bond: length (Å)
C1=C2: 1.308
C2=C3: 1.307
C3-C4: 1.504
C4-C5: 1.531
C5-C6: 1.523
C5-C7: 1.523

angle: value (degrees)
C1-C2-C3: 179.0
C2-C3-C4: 124.3
C3-C4-C5: 113.2
C4-C5-C6: 111.3
C4-C5-C7: 110.0
C6-C5-C7: 110.7

O=C[C@@H](O)[C@@H](O)[SiH3]

bond: length (Å)
O1=C2: 1.207
C2-C3: 1.510
C3-O4: 1.406
C3-C5: 1.525
C5-O6: 1.422
C5-Si7: 1.892

angle: value (degrees)
O1-C2-C3: 121.5
C2-C3-O4: 109.6
C2-C3-C5: 112.1
O4-C3-C5: 108.5
C3-C5-O6: 109.9
C3-C5-Si7: 117.1
O6-C5-Si7: 107.2